Acidities, computed (gas phase, 298.15 K, ±0.5 kcal/mol)

COc1ccc(CC(N)=O)cc1

ion formed: atom, deprotonation enthalpy (kcal/mol)
- COc1ccc(CC([NH-])=O)cc1: N, 358.3
- COc1ccc([CH-]C(N)=O)cc1: C, 359.8

C=CCCC(CC(=O)O)C(=O)O

- C=CCCC(CC(=O)[O-])C(=O)O: O, 321.5
- C=CCCC(CC(=O)O)C(=O)[O-]: O, 321.8
- C=CCCC([CH-]C(=O)O)C(=O)O: C, 359.4
- C=CCC[C-](CC(=O)O)C(=O)O: C, 360.6